Computed conformers of COc1ccc([C@@H](N)COC(F)(F)F)cc1 (gas phase, atoms numbered as in the SMILES, hydrogens last, ±0.004 eV)

conformer  shape                                                                                           energy above the lowest (eV)
1          C1-O2-C3-C4 179°; C5-C6-C7-N8 147°; C6-C7-N8-H23 -63°; C6-C7-C9-O10 176°; C7-C9-O10-C11 171°    0.000
2          C1-O2-C3-C4 180°; C5-C6-C7-N8 -39°; C6-C7-N8-H23 -63°; C6-C7-C9-O10 177°; C7-C9-O10-C11 173°    0.001
3          C1-O2-C3-C4 -180°; C5-C6-C7-N8 151°; C6-C7-N8-H23 -64°; C6-C7-C9-O10 179°; C7-C9-O10-C11 -104°  0.025
4          C1-O2-C3-C4 0°; C5-C6-C7-N8 141°; C6-C7-N8-H23 -50°; C6-C7-C9-O10 68°; C7-C9-O10-C11 -172°      0.072